Heats of reaction (computed, gas phase, 298.15 K, ±2 to 5 kJ/mol)

{"reaction": "C=C(C)C(F)(F)F + [H][H] = CC(C)C(F)(F)F", "type": "hydrogenation of the C=C bond", "heat_of_reaction_kj_per_mol": -134.8}
{"reaction": "C=C(C)C(F)(F)F + BrBr = CC(Br)(CBr)C(F)(F)F", "type": "addition of bromine to the C=C bond", "heat_of_reaction_kj_per_mol": -99.3}
{"reaction": "OC(c1ccc2[nH]nnc2c1)C1CCc2[nH]nnc2C1 + C = Cc1ccc2[nH]nnc2c1 + OCC1CCc2[nH]nnc2C1", "type": "exchange of groups with methane", "heat_of_reaction_kj_per_mol": 27.2}
{"reaction": "OC(c1ccc2[nH]nnc2c1)C1CCc2[nH]nnc2C1 + ClCl = OC(c1cc(Cl)c2[nH]nnc2c1)C1CCc2[nH]nnc2C1 + Cl", "type": "chlorination of the aromatic ring", "heat_of_reaction_kj_per_mol": -120.4}
{"reaction": "N#Cc1ccc(CC(F)CN)cc1 + O[N+](=O)[O-] = N#Cc1ccc(CC(F)CN)cc1[N+](=O)[O-] + O", "type": "nitration of the aromatic ring with nitric acid", "heat_of_reaction_kj_per_mol": -99.0}
{"reaction": "N#Cc1ccc(CC(F)CN)cc1 + ClCl = N#Cc1ccc(CC(F)CN)c(Cl)c1 + Cl", "type": "chlorination of the aromatic ring", "heat_of_reaction_kj_per_mol": -117.7}
{"reaction": "CN(C)CNS(=O)(=O)C[N+](=O)[O-] + ClCl = CN(C)CNS(=O)(=O)C(Cl)[N+](=O)[O-] + Cl", "type": "chlorination of a saturated carbon", "heat_of_reaction_kj_per_mol": -81.4}
{"reaction": "CN(C)CNS(=O)(=O)C[N+](=O)[O-] + ClCl = CN(C)C(Cl)NS(=O)(=O)C[N+](=O)[O-] + Cl", "type": "chlorination of a saturated carbon", "heat_of_reaction_kj_per_mol": -132.4}
{"reaction": "CC#CC(C)(O)OC + ClCl = COC(C)(O)C#CCCl + Cl", "type": "chlorination of a saturated carbon", "heat_of_reaction_kj_per_mol": -99.0}
{"reaction": "CC#CC(C)(O)OC = C=C(C#CC)OC + O", "type": "loss of water", "heat_of_reaction_kj_per_mol": 53.3}
{"reaction": "COc1c[nH]c2cc(SC)ccc12 + ClCl = COc1c[nH]c2c(Cl)c(SC)ccc12 + Cl", "type": "chlorination of the aromatic ring", "heat_of_reaction_kj_per_mol": -124.5}
{"reaction": "COc1c[nH]c2cc(SC)ccc12 + ClCl = COc1c[nH]c2cc(SCCl)ccc12 + Cl", "type": "chlorination of a saturated carbon", "heat_of_reaction_kj_per_mol": -116.9}
{"reaction": "O=S(=O)(c1cnccn1)c1ccsn1 + ClCl = O=S(=O)(c1ccsn1)c1nccnc1Cl + Cl", "type": "chlorination of the aromatic ring", "heat_of_reaction_kj_per_mol": -104.4}
{"reaction": "O=S(=O)(c1cnccn1)c1ccsn1 + O[N+](=O)[O-] = O=[N+]([O-])c1nccnc1S(=O)(=O)c1ccsn1 + O", "type": "nitration of the aromatic ring with nitric acid", "heat_of_reaction_kj_per_mol": -79.7}
{"reaction": "CC(=O)NCNC(=O)C(N)C1CC1 + ClCl = NC(C(=O)NCNC(=O)CCl)C1CC1 + Cl", "type": "chlorination of a saturated carbon", "heat_of_reaction_kj_per_mol": -110.3}
{"reaction": "CC(=O)NN1CCN(C2CC2)CC1 + [H][H] = CC(=O)NN1CCN(C(C)C)CC1", "type": "opening of the three-membered ring with hydrogen", "heat_of_reaction_kj_per_mol": -147.3}
{"reaction": "CC(=O)NN1CCN(C2CC2)CC1 + [H][H] = CCCN1CCN(NC(C)=O)CC1", "type": "opening of the three-membered ring with hydrogen", "heat_of_reaction_kj_per_mol": -138.6}
{"reaction": "CC(=O)CNC(=O)OCC(C)=O + O = CC(=O)COC(=O)NCC(C)(O)O", "type": "hydration of the carbonyl group", "heat_of_reaction_kj_per_mol": -28.9}
{"reaction": "CC(=O)CNC(=O)OCC(C)=O + O = CC(=O)CNC(=O)O + CC(=O)CO", "type": "hydrolysis of the C(=O)-O bond", "heat_of_reaction_kj_per_mol": 1.2}
{"reaction": "CC(=O)C1CN(Cc2ccccc2)CCO1 + C = CC + O=CC1CN(Cc2ccccc2)CCO1", "type": "exchange of groups with methane", "heat_of_reaction_kj_per_mol": 44.1}
{"reaction": "CC(=O)C1CN(Cc2ccccc2)CCO1 + C#N = CC(O)(C#N)C1CN(Cc2ccccc2)CCO1", "type": "addition of hydrogen cyanide to the carbonyl group", "heat_of_reaction_kj_per_mol": -52.6}